Electron affinities of radicals, computed (isolated molecules, 298.15 K, machine-learned potential, ±0.5 kcal/mol)

radical: anion | electron affinity (kcal/mol)
[CH2]S(=O)(=O)CC(=O)NCC#N: [CH2-]S(=O)(=O)CC(=O)NCC#N | 68.1
CS(=O)(=O)[CH]C(=O)NCC#N: CS(=O)(=O)[CH-]C(=O)NCC#N | 80.0
CS(=O)(=O)CC(=O)[N]CC#N: CS(=O)(=O)CC(=O)[N-]CC#N | 92.9
CS(=O)(=O)CC(=O)N[CH]C#N: CS(=O)(=O)CC(=O)N[CH-]C#N | 48.1
[CH2]S(=O)(=O)CC(=O)NCC(=O)O: [CH2-]S(=O)(=O)CC(=O)NCC(=O)O | 70.2
CS(=O)(=O)[CH]C(=O)NCC(=O)O: CS(=O)(=O)[CH-]C(=O)NCC(=O)O | 86.8
CS(=O)(=O)CC(=O)[N]CC(=O)O: CS(=O)(=O)CC(=O)[N-]CC(=O)O | 97.7
CS(=O)(=O)CC(=O)N[CH]C(=O)O: CS(=O)(=O)CC(=O)N[CH-]C(=O)O | 52.5
CS(=O)(=O)CC(=O)NCC([O])=O: CS(=O)(=O)CC(=O)NCC(=O)[O-] | 97.3
[CH2]S(=O)(=O)CC(=O)NCC(F)(F)F: [CH2-]S(=O)(=O)CC(=O)NCC(F)(F)F | 66.6
CS(=O)(=O)[CH]C(=O)NCC(F)(F)F: CS(=O)(=O)[CH-]C(=O)NCC(F)(F)F | 77.2
CS(=O)(=O)CC(=O)[N]CC(F)(F)F: CS(=O)(=O)CC(=O)[N-]CC(F)(F)F | 89.5